## Calculated heats of reaction (isolated molecules, 298.15 K, ±3 kJ/mol)

reaction,reaction enthalpy (kJ/mol)
CC(=O)OCC#CC(F)F + ClCl ⇌ O=C(CCl)OCC#CC(F)F + Cl,-93.7
CC(=O)OCC#CCC#N + [H][H] ⇌ CC(=O)OCC=CCC#N,-190.2